Effects of one substituent, calculated (isolated molecules, 298.15 K, ±2 kJ/mol):

Hydrogenation of the C=O bond with [H][H]:

substituent,molecule,product,reaction enthalpy (kJ/mol)
hydroxy,O=C(CO)COP(=O)(O)O,O=P(O)(O)OCC(O)CO,-87.7
methoxycarbonyl,COC(=O)CC(=O)COP(=O)(O)O,COC(=O)CC(O)COP(=O)(O)O,-80.6
methoxy,COCC(=O)COP(=O)(O)O,COCC(O)COP(=O)(O)O,-78.3
H,CC(=O)COP(=O)(O)O,CC(O)COP(=O)(O)O,-69.8
methylthio,CSCC(=O)COP(=O)(O)O,CSCC(O)COP(=O)(O)O,-69.1
methyl,CCC(=O)COP(=O)(O)O,CCC(O)COP(=O)(O)O,-68.0
ethyl,CCCC(=O)COP(=O)(O)O,CCCC(O)COP(=O)(O)O,-65.1

Hydrolysis of the C(=O)-O bond with O:

substituent,molecule,product,reaction enthalpy (kJ/mol)
hydroxy,C=COC(=O)CO,C=CO + O=C(O)CO,-0.6
hydroxymethyl,C=COC(=O)CCO,C=CO + O=C(O)CCO,-0.6
trifluoromethyl,C=COC(=O)CC(F)(F)F,C=CO + O=C(O)CC(F)(F)F,-0.3
cyanomethyl,C=COC(=O)CCC#N,C=CO + N#CCCC(=O)O,-0.2
oxiranyl,C=COC(=O)CC1CO1,C=CO + O=C(O)CC1CO1,-0.2
propargyl,C#CCCC(=O)OC=C,C#CCCC(=O)O + C=CO,-0.1
cyano,C=COC(=O)CC#N,C=CO + N#CCC(=O)O,-0.1
amino,C=COC(=O)CN,C=CO + NCC(=O)O,-0.1
carboxymethyl,C=COC(=O)CCC(=O)O,C=CO + O=C(O)CCC(=O)O,0.0
allyl,C=CCCC(=O)OC=C,C=CCCC(=O)O + C=CO,0.0
4-cyanophenyl,C=COC(=O)Cc1ccc(C#N)cc1,C=CO + N#Cc1ccc(CC(=O)O)cc1,0.9
4-chlorophenyl,C=COC(=O)Cc1ccc(Cl)cc1,C=CO + O=C(O)Cc1ccc(Cl)cc1,1.0

Oxidation of the C(=O)-H group with hydrogen peroxide with OO:

substituent,molecule,product,reaction enthalpy (kJ/mol)
hydroxymethyl,O=CN(CCO)CC1CO1,O=C(O)N(CCO)CC1CO1 + O,-353.5
benzyl,O=CN(CCc1ccccc1)CC1CO1,O=C(O)N(CCc1ccccc1)CC1CO1 + O,-345.4
methylthio,CSCN(C=O)CC1CO1,CSCN(CC1CO1)C(=O)O + O,-345.2
trifluoromethyl,O=CN(CC1CO1)CC(F)(F)F,O=C(O)N(CC1CO1)CC(F)(F)F + O,-344.8
4-fluorophenyl,O=CN(Cc1ccc(F)cc1)CC1CO1,O=C(O)N(Cc1ccc(F)cc1)CC1CO1 + O,-342.8
2-thienyl,O=CN(Cc1cccs1)CC1CO1,O=C(O)N(Cc1cccs1)CC1CO1 + O,-342.1
H,CN(C=O)CC1CO1,CN(CC1CO1)C(=O)O + O,-341.8
cyclopropyl,O=CN(CC1CC1)CC1CO1,O=C(O)N(CC1CC1)CC1CO1 + O,-341.6